**Dissociation curves (calculated, isolated molecules, molecules kept rigid in the shapes that they have in contact, zero with the same shapes far apart, ±0.1 kcal/mol)**

**CCC(=O)F and CBr, C···Br**

| distance (Å) | interaction energy (kcal/mol) |
| --- | --- |
| 3.14 | -2.1 |
| 3.34 | -3.8 |
| 3.54 | -4.2 |
| 3.74 | -4.0 |
| 3.94 | -3.5 |
| 4.24 | -2.7 |
| 4.54 | -2.1 |
| 5.04 | -1.3 |
| 5.54 | -0.8 |
| 6.54 | -0.4 |
| 7.54 | -0.2 |
| 9.54 | -0.1 |

**CC[C@@H](C)N=O and F, O···H**

| distance (Å) | interaction energy (kcal/mol) |
| --- | --- |
| 1.38 | -0.9 |
| 1.58 | -6.1 |
| 1.78 | -7.1 |
| 1.98 | -6.6 |
| 2.18 | -5.7 |
| 2.48 | -4.3 |
| 2.78 | -3.2 |
| 3.28 | -2.0 |
| 3.78 | -1.3 |
| 4.78 | -0.7 |
| 5.78 | -0.4 |
| 7.78 | -0.2 |

**C[N+](C)(C)C and CC(C)=O, C···O**

| distance (Å) | interaction energy (kcal/mol) |
| --- | --- |
| 2.84 | -12.3 |
| 3.04 | -14.8 |
| 3.24 | -15.4 |
| 3.44 | -15.0 |
| 3.64 | -14.2 |
| 3.94 | -12.5 |
| 4.24 | -10.9 |
| 4.74 | -8.7 |
| 5.24 | -7.0 |
| 6.24 | -4.8 |
| 7.24 | -3.6 |
| 9.24 | -2.1 |